Conformers (calculated, isolated molecules, atoms numbered as in the SMILES, hydrogens last, machine-learned potential, ±0.1 kcal/mol):

CC(C)(C)c1cccc(CCC(F)(F)F)c1

conformer: shape | relative energy (kcal/mol)
- 1: C1-C2-C5-C6 121°; C8-C9-C10-C11 90°; C9-C10-C11-C12 -180°; C10-C11-C12-F13 -60° | 0.00
- 2: C1-C2-C5-C6 -1°; C8-C9-C10-C11 84°; C9-C10-C11-C12 -178°; C10-C11-C12-F13 -59° | 0.01
- 3: C1-C2-C5-C6 1°; C8-C9-C10-C11 76°; C9-C10-C11-C12 73°; C10-C11-C12-F13 54° | 1.11
- 4: C1-C2-C5-C6 59°; C8-C9-C10-C11 11°; C9-C10-C11-C12 177°; C10-C11-C12-F13 -60° | 1.23

c1cnc2c(c1)[C@@H](CNC[C@@H]1CCCCCO1)COCC2

- 1: C5-C7-C8-N9 177°; C7-C8-N9-C10 61°; C8-N9-C10-C11 -173°; N9-C10-C11-C12 -175° | 0.00
- 2: C5-C7-C8-N9 -176°; C7-C8-N9-C10 -104°; C8-N9-C10-C11 -174°; N9-C10-C11-C12 -177° | 0.47
- 3: C5-C7-C8-N9 178°; C7-C8-N9-C10 59°; C8-N9-C10-C11 169°; N9-C10-C11-C12 -67° | 1.34
- 4: C5-C7-C8-N9 -58°; C7-C8-N9-C10 -178°; C8-N9-C10-C11 -170°; N9-C10-C11-C12 -57° | 1.75
- 5: C5-C7-C8-N9 173°; C7-C8-N9-C10 59°; C8-N9-C10-C11 104°; N9-C10-C11-C12 -59° | 2.01

c1cnc2c(c1)[C@@H](CNC[C@H]1CCCCCO1)COCC2

- 1: C5-C7-C8-N9 -62°; C7-C8-N9-C10 -175°; C8-N9-C10-C11 177°; N9-C10-C11-C12 177° | 0.00
- 2: C5-C7-C8-N9 76°; C7-C8-N9-C10 -177°; C8-N9-C10-C11 93°; N9-C10-C11-C12 180° | 1.91
- 3: C5-C7-C8-N9 -63°; C7-C8-N9-C10 -49°; C8-N9-C10-C11 -75°; N9-C10-C11-C12 -54° | 2.24
- 4: C5-C7-C8-N9 75°; C7-C8-N9-C10 -179°; C8-N9-C10-C11 -179°; N9-C10-C11-C12 62° | 2.42
- 5: C5-C7-C8-N9 77°; C7-C8-N9-C10 179°; C8-N9-C10-C11 67°; N9-C10-C11-C12 64° | 3.01

O=[N+]([O-])[C@@]1(F)C[C@@](NO)([C@@H](O)B(O)O)[C@H]1C(F)(F)F

- 1: O1-N2-C4-F5 -153°; C6-C7-N8-O9 60°; C7-N8-O9-H23 126°; C6-C7-C10-O11 174°; C7-C10-O11-H25 27°; hydrogen bond O13-H···O11 2.13 Å | 0.00
- 2: O1-N2-C4-F5 65°; C6-C7-N8-O9 69°; C7-N8-O9-H23 -130°; C6-C7-C10-O11 49°; C7-C10-O11-H25 -74°; hydrogen bond N8-H···O14 2.12 Å; hydrogen bond O13-H···O11 2.14 Å | 1.37
- 3: O1-N2-C4-F5 27°; C6-C7-N8-O9 79°; C7-N8-O9-H23 -120°; C6-C7-C10-O11 171°; C7-C10-O11-H25 131°; hydrogen bond O11-H···O14 2.09 Å | 2.04
- 4: O1-N2-C4-F5 20°; C6-C7-N8-O9 72°; C7-N8-O9-H23 -53°; C6-C7-C10-O11 170°; C7-C10-O11-H25 -85°; hydrogen bond O13-H···O11 2.12 Å | 4.22
- 5: O1-N2-C4-F5 28°; C6-C7-N8-O9 -158°; C7-N8-O9-H23 -46°; C6-C7-C10-O11 170°; C7-C10-O11-H25 162°; hydrogen bond O9-H···O11 1.91 Å; hydrogen bond O11-H···O14 2.22 Å | 6.64

O=[N+]([O-])[C@@]1(F)C[C@@](NO)([C@H](O)B(O)O)[C@H]1C(F)(F)F

- 1: O1-N2-C4-F5 36°; C6-C7-N8-O9 -59°; C7-N8-O9-H23 127°; C6-C7-C10-O11 -63°; C7-C10-O11-H25 -54°; hydrogen bond N8-H···O14 2.12 Å | 0.00
- 2: O1-N2-C4-F5 56°; C6-C7-N8-O9 83°; C7-N8-O9-H23 -129°; C6-C7-C10-O11 -174°; C7-C10-O11-H25 86°; hydrogen bond O13-H···O11 2.17 Å | 1.53
- 3: O1-N2-C4-F5 34°; C6-C7-N8-O9 74°; C7-N8-O9-H23 -124°; C6-C7-C10-O11 -57°; C7-C10-O11-H25 -51°; hydrogen bond N8-H···O14 2.09 Å; hydrogen bond O11-H···O9 1.98 Å | 1.94
- 4: O1-N2-C4-F5 35°; C6-C7-N8-O9 -147°; C7-N8-O9-H23 -97°; C6-C7-C10-O11 -63°; C7-C10-O11-H25 -55°; hydrogen bond O9-H···O13 1.96 Å | 4.40

O=[N+]([O-])[C@@]1(F)C[C@](NO)([C@@H](O)B(O)O)[C@@H]1C(F)(F)F

- 1: O1-N2-C4-F5 87°; C6-C7-N8-O9 54°; C7-N8-O9-H23 -122°; C6-C7-C10-O11 47°; C7-C10-O11-H25 56°; hydrogen bond N8-H···O14 2.21 Å | 0.00
- 2: O1-N2-C4-F5 175°; C6-C7-N8-O9 -66°; C7-N8-O9-H23 -134°; C6-C7-C10-O11 48°; C7-C10-O11-H25 55°; hydrogen bond N8-H···O1 2.15 Å; hydrogen bond O11-H···O9 2.08 Å | 0.98
- 3: O1-N2-C4-F5 176°; C6-C7-N8-O9 -73°; C7-N8-O9-H23 -130°; C6-C7-C10-O11 38°; C7-C10-O11-H25 64°; hydrogen bond N8-H···O1 2.15 Å; hydrogen bond O11-H···O9 2.23 Å | 1.14
- 4: O1-N2-C4-F5 175°; C6-C7-N8-O9 58°; C7-N8-O9-H23 -125°; C6-C7-C10-O11 66°; C7-C10-O11-H25 47°; hydrogen bond N8-H···O13 2.11 Å | 3.24